Calculated electron affinities of radicals (gas phase, 298.15 K, machine-learned potential, ±0.5 kcal/mol):

| radical | anion | electron affinity (kcal/mol) |
| --- | --- | --- |
| CSc1cc(C[O])[nH]n1 | CSc1cc(C[O-])[nH]n1 | 61.8 |
| CSC1=N[N]C(CO)=C1 | CSc1cc(CO)[n-]n1 | 68.8 |
| CSC(=O)[CH]c1ccc(C)cc1 | CSC(=O)[CH-]c1ccc(C)cc1 | 50.0 |
| CSC[N]S(=O)(=O)CSC | CSC[N-]S(=O)(=O)CSC | 77.9 |
| CS[CH]S(=O)(=O)NCSC | CS[CH-]S(=O)(=O)NCSC | 56.8 |